Computed positions (Å), relaxed positions (Å), forces (eV/Å, ±0.009) and work on the way back, half of force times distance (eV), a distorted molecule. Atoms in the order of the SMILES, hydrogens last

# CC(C)n1cccc1

C1: at (-1.417, 0.533, 1.502); relaxed (-1.401, 0.616, 1.404); force (3.555, 4.073, -7.811); work (0.580)
C2: at (0.008, 0.035, 1.229); relaxed (-0.027, 0.041, 1.091); force (-3.847, 2.980, -6.287); work (0.510)
C3: at (0.906, 1.134, 1.430); relaxed (1.088, 1.013, 1.446); force (5.365, -11.701, 8.046); work (1.260)
N4: at (0.106, -0.408, -0.293); relaxed (0.062, -0.364, -0.305); force (-1.107, 0.053, 1.400); work (0.017)
C5: at (0.221, -1.761, -0.706); relaxed (0.288, -1.643, -0.738); force (-0.649, 8.028, -3.952); work (0.515)
C6: at (0.266, -1.634, -2.068); relaxed (0.310, -1.641, -2.113); force (1.191, -5.218, -1.399); work (0.076)
C7: at (0.219, -0.318, -2.493); relaxed (0.088, -0.304, -2.530); force (-0.935, -0.703, -6.528); work (0.177)
C8: at (-0.067, 0.437, -1.508); relaxed (-0.061, 0.457, -1.392); force (0.284, 3.002, 8.805); work (0.542)
H9: at (-1.444, 1.627, 0.892); relaxed (-1.559, 1.547, 0.858); force (-0.551, -2.848, 1.568); work (0.119)
H10: at (-1.603, 0.723, 2.407); relaxed (-1.484, 0.832, 2.468); force (-1.003, 1.544, 7.229); work (0.245)
H11: at (-2.120, -0.082, 1.146); relaxed (-2.185, -0.084, 1.123); force (-2.621, -2.263, -1.643); work (0.106)
H12: at (0.009, -0.777, 1.784); relaxed (0.109, -0.877, 1.664); force (1.654, -3.916, 2.462); work (0.131)
H13: at (2.093, 0.528, 1.104); relaxed (2.061, 0.588, 1.209); force (-2.873, 1.733, 1.257); work (0.164)
H14: at (1.008, 1.274, 2.530); relaxed (1.058, 1.247, 2.510); force (0.012, 0.467, -0.783); work (0.002)
H15: at (1.065, 1.864, 0.944); relaxed (0.976, 1.944, 0.891); force (0.459, 9.797, -6.794); work (0.551)
H16: at (0.341, -2.545, -0.161); relaxed (0.415, -2.444, -0.031); force (0.602, -4.351, 3.595); work (0.036)
H17: at (0.441, -2.609, -2.665); relaxed (0.467, -2.500, -2.741); force (-0.369, 2.111, 0.581); work (0.088)
H18: at (0.055, 0.120, -3.523); relaxed (0.040, 0.062, -3.540); force (0.670, -1.154, 1.071); work (0.019)
H19: at (-0.203, 1.538, -1.280); relaxed (-0.247, 1.510, -1.278); force (0.164, -1.632, -0.817); work (0.018)

Sum of the work: 5.158 eV. Energy above the relaxed shape: 5.411 eV